Conformers, calculated (gas phase, atoms numbered as in the SMILES, hydrogens last, from a machine-learned potential, ±0.4 kJ/mol)

**C1CS[C@@H]2CNCOCC[C@H]2C1**

{"conformer": "1", "shape": "differs in other angles", "energy_above_the_lowest_kj_per_mol": 0.00}
{"conformer": "2", "shape": "differs in other angles", "energy_above_the_lowest_kj_per_mol": 5.10}
{"conformer": "3", "shape": "differs in other angles", "energy_above_the_lowest_kj_per_mol": 6.12}
{"conformer": "4", "shape": "differs in other angles", "energy_above_the_lowest_kj_per_mol": 14.14}
{"conformer": "5", "shape": "differs in other angles", "energy_above_the_lowest_kj_per_mol": 25.27}

**C1CS[C@@H]2CO[C@@H]3N[C@@H]3C[C@@H]2C1**

{"conformer": "1", "shape": "C5 on C4 equatorial; C10 on C11 axial", "energy_above_the_lowest_kj_per_mol": 0.00}
{"conformer": "2", "shape": "C5 on C4 equatorial; C10 on C11 axial", "energy_above_the_lowest_kj_per_mol": 0.51}
{"conformer": "3", "shape": "C5 on C4 equatorial; C10 on C11 axial", "energy_above_the_lowest_kj_per_mol": 4.19}
{"conformer": "4", "shape": "C5 on C4 axial; C10 on C11 equatorial", "energy_above_the_lowest_kj_per_mol": 4.82}
{"conformer": "5", "shape": "differs in other angles", "energy_above_the_lowest_kj_per_mol": 21.33}